Conformers (computed, isolated molecules, atoms numbered as in the SMILES, hydrogens last, from a machine-learned potential, ±0.1 kcal/mol):

CN(c1ccccn1)C1CCNCC1:

{"conformer": "1", "shape": "C1-N2-C3-C4 11°; C1-N2-C9-C10 62°; N2 on C9 equatorial", "delta_e_kcal_per_mol": 0.00}
{"conformer": "2", "shape": "C1-N2-C3-C4 178°; C1-N2-C9-C10 68°; N2 on C9 equatorial", "delta_e_kcal_per_mol": 1.43}
{"conformer": "3", "shape": "C1-N2-C3-C4 -179°; C1-N2-C9-C10 -70°; N2 on C9 equatorial", "delta_e_kcal_per_mol": 2.22}
{"conformer": "4", "shape": "C1-N2-C3-C4 48°; C1-N2-C9-C10 -27°; N2 on C9 equatorial", "delta_e_kcal_per_mol": 4.26}
{"conformer": "5", "shape": "C1-N2-C3-C4 -161°; C1-N2-C9-C10 -80°; N2 on C9 equatorial", "delta_e_kcal_per_mol": 4.85}

CC(=O)C1([N+](=O)[O-])CCCCC1:

{"conformer": "1", "shape": "C1-C2-C4-N5 17°; C2-C4-N5-O6 81°; C2 on C4 equatorial; N5 on C4 axial", "delta_e_kcal_per_mol": 0.00}
{"conformer": "2", "shape": "C1-C2-C4-N5 -63°; C2-C4-N5-O6 148°; C2 on C4 axial; N5 on C4 equatorial", "delta_e_kcal_per_mol": 1.15}
{"conformer": "3", "shape": "C1-C2-C4-N5 47°; C2-C4-N5-O6 56°", "delta_e_kcal_per_mol": 5.35}